# Calculated enthalpies of isomers (gas phase, 298.15 K, ±0.3 kcal/mol)

## C5H7FSSi

isomer: enthalpy above the lowest of these (kcal/mol)
- F[SiH2]Cc1cccs1: 0.0
- FC[SiH2]c1cccs1: 48.9

## C5H8N2O3

- COC(=O)/C=N/CC(N)=O: 0.0
- COC(=O)/C=N\CC(N)=O: 1.4